Bond dissociation enthalpy by substituent (computed, isolated molecules, 298.15 K, ±0.02 eV)

substituent	molecule	product	bond dissociation enthalpy (eV)
4-cyanophenyl	N#Cc1ccc(PCCO)cc1	N#Cc1ccc([P]CCO)cc1 + [H]	3.377
isopropenyl	C=C(C)PCCO	C=C(C)[P]CCO + [H]	3.394
trifluoromethoxy	OCCPOC(F)(F)F	OCC[P]OC(F)(F)F + [H]	3.408
cyclobutyl	OCCPC1CCC1	OCC[P]C1CCC1 + [H]	3.495
2-hydroxyethyl	OCCPCCO	OCC[P]CCO + [H]	3.503
propargyl	C#CCPCCO	C#CC[P]CCO + [H]	3.536
H	OCCP	OCC[PH] + [H]	3.555

substituent	molecule	product	bond dissociation enthalpy (eV)
mercapto	O=[N+]([O-])Oc1cccc(CS)c1	O=[N+]([O-])Oc1c[c]ccc1 + [CH2]S	4.199
methoxycarbonyl	COC(=O)Cc1cccc(O[N+](=O)[O-])c1	[CH2]C(=O)OC + O=[N+]([O-])Oc1c[c]ccc1	4.286
chloro	O=[N+]([O-])Oc1cccc(CCl)c1	O=[N+]([O-])Oc1c[c]ccc1 + [CH2]Cl	4.371
nitro	O=[N+]([O-])Cc1cccc(O[N+](=O)[O-])c1	[CH2][N+](=O)[O-] + O=[N+]([O-])Oc1c[c]ccc1	4.423
methyl	CCc1cccc(O[N+](=O)[O-])c1	[CH2]C + O=[N+]([O-])Oc1c[c]ccc1	4.471
fluoro	O=[N+]([O-])Oc1cccc(CF)c1	O=[N+]([O-])Oc1c[c]ccc1 + [CH2]F	4.493
H	Cc1cccc(O[N+](=O)[O-])c1	[CH3] + O=[N+]([O-])Oc1c[c]ccc1	4.511
tert-butyl	CC(C)(C)Cc1cccc(O[N+](=O)[O-])c1	[CH2]C(C)(C)C + O=[N+]([O-])Oc1c[c]ccc1	4.546

substituent	molecule	product	bond dissociation enthalpy (eV)
bromo	C#CC(C)CCBr	C#C[CH]C + [CH2]CBr	3.306
dimethylamino	C#CC(C)CCN(C)C	C#C[CH]C + [CH2]CN(C)C	3.339
mercapto	C#CC(C)CCS	C#C[CH]C + [CH2]CS	3.349
H	C#CC(C)CC	C#C[CH]C + [CH2]C	3.351
isopropyl	C#CC(C)CCC(C)C	C#C[CH]C + [CH2]CC(C)C	3.360
ethyl	C#CC(C)CCCC	C#C[CH]C + [CH2]CCC	3.364
aminomethyl	C#CC(C)CCCN	C#C[CH]C + [CH2]CCN	3.365
methyl	C#CC(C)CCC	C#C[CH]C + [CH2]CC	3.365
hydroxymethyl	C#CC(C)CCCO	C#C[CH]C + [CH2]CCO	3.380
benzyl	C#CC(C)CCCc1ccccc1	C#C[CH]C + [CH2]CCc1ccccc1	3.382
chloro	C#CC(C)CCCl	C#C[CH]C + [CH2]CCl	3.383
amino	C#CC(C)CCN	C#C[CH]C + [CH2]CN	3.387
hydroxy	C#CC(C)CCO	C#C[CH]C + [CH2]CO	3.398
ethynyl	C#CCCC(C)C#C	C#CC[CH2] + C#C[CH]C	3.411
acetyl	C#CC(C)CCC(C)=O	C#C[CH]C + [CH2]CC(C)=O	3.413
carbamoyl	C#CC(C)CCC(N)=O	C#C[CH]C + [CH2]CC(N)=O	3.427
methoxy	C#CC(C)CCOC	C#C[CH]C + [CH2]COC	3.427
phenyl	C#CC(C)CCc1ccccc1	C#C[CH]C + [CH2]Cc1ccccc1	3.430
acetamido	C#CC(C)CCNC(C)=O	C#C[CH]C + [CH2]CNC(C)=O	3.439
nitro	C#CC(C)CC[N+](=O)[O-]	C#C[CH]C + [CH2]C[N+](=O)[O-]	3.447